## Bonds broken and formed (calculated, gas phase, 298.15 K, bond dissociation enthalpies in kJ/mol, from a machine-learned potential, ±2 kJ/mol)

COC(=O)CC(=O)CC(C)=O + hydrogen ([H][H]) -> methyl acetate (COC(C)=O) + CC(=O)CC=O: ΔH -11.8 kJ/mol
  broken: C-C in COC(=O)CC(=O)CC(C)=O 337.2, H-H in hydrogen ([H][H]) 435.4
  formed: C-H in methyl acetate (COC(C)=O) 412.1, C-H in CC(=O)CC=O 372.3